Computed bond dissociation enthalpies of C[Si](C)(C)C1CNC1=O (isolated molecules, 298.15 K, ±0.5 kcal/mol):

bond,radicals formed,bond dissociation enthalpy (kcal/mol)
C-Si,methyl radical ([CH3]) + C[Si](C)C1CNC1=O,92.6
C-Si,C[Si](C)C + O=C1[CH]CN1,93.5
C-H,C[Si](C)(C)C1[CH]NC1=O + hydrogen atom ([H]),97.2
C-H,C[Si](C)(C)[C]1CNC1=O + hydrogen atom ([H]),97.8
C-H,[CH2][Si](C)(C)C1CNC1=O + hydrogen atom ([H]),101.2
N-H,C[Si](C)(C)C1C[N]C1=O + hydrogen atom ([H]),107.8